Distorted molecules: calculated positions (Å) and forces (eV/Å, ±0.009); atoms in the order of the SMILES, hydrogens last

O=C(/C=C\c1ccc([N+](=O)[O-])cc1)CCCl

Energy above the relaxed shape: 0.424 eV

atom,x (Å),y (Å),z (Å),Fx (eV/Å),Fy (eV/Å),Fz (eV/Å)
O1,0.865,3.240,-1.109,0.016,-0.193,-0.122
C2,1.234,2.191,-0.618,0.370,0.115,-0.585
C3,2.018,1.192,-1.461,-2.309,0.699,1.687
C4,1.690,-0.081,-1.609,1.340,-0.884,-0.351
C5,0.599,-0.782,-0.972,-0.732,-0.477,-0.210
C6,0.744,-2.093,-0.515,-1.750,0.721,0.403
C7,-0.324,-2.768,0.084,0.130,-0.042,0.136
C8,-1.561,-2.137,0.188,1.294,1.247,-1.148
N9,-2.639,-2.851,0.818,-2.392,2.538,-0.297
O10,-3.749,-2.248,0.860,1.507,-0.939,-0.064
O11,-2.430,-3.931,1.274,0.246,-1.641,0.638
C12,-1.743,-0.823,-0.346,1.815,-2.701,0.870
C13,-0.659,-0.185,-0.920,-0.706,-0.260,0.614
C14,1.064,1.929,0.845,-0.460,-0.367,0.290
C15,-0.093,2.687,1.455,-0.372,0.190,-0.562
Cl16,-0.279,2.350,3.185,0.107,-0.106,0.121
H17,2.765,1.637,-2.006,1.755,0.787,-1.238
H18,2.368,-0.684,-2.221,-0.317,0.081,0.084
H19,1.671,-2.552,-0.569,1.590,-0.840,-0.142
H20,-0.189,-3.766,0.502,-0.080,0.327,-0.216
H21,-2.684,-0.438,-0.205,-1.924,1.243,-0.068
H22,-0.821,0.800,-1.291,0.082,0.559,-0.384
H23,1.992,2.221,1.307,0.455,0.153,0.297
H24,0.946,0.874,1.032,0.044,-0.406,0.058
H25,-1.045,2.418,0.974,0.371,0.074,0.156
H26,0.058,3.752,1.341,-0.079,0.120,0.034

COC(=O)/C=C\CSC

Energy above the relaxed shape: 4.959 eV

atom,x (Å),y (Å),z (Å),Fx (eV/Å),Fy (eV/Å),Fz (eV/Å)
C1,3.381,-0.011,-0.066,-1.086,-4.050,-2.659
O2,2.010,-0.910,-0.186,10.963,-4.566,2.017
C3,1.037,-0.258,-0.401,-6.862,-7.678,-1.716
O4,1.004,0.852,-0.495,-1.615,11.185,-0.899
C5,-0.092,-1.351,-0.666,-4.264,11.943,-1.287
C6,-1.414,-0.851,-0.922,4.894,-5.930,2.087
C7,-1.987,0.413,-0.882,-1.565,3.310,-3.005
S8,-3.096,0.840,0.483,2.748,-0.721,0.869
C9,-1.547,0.878,1.702,-9.910,1.245,3.513
H10,3.193,0.370,0.861,-0.289,2.580,1.699
H11,3.484,0.471,-1.085,-0.146,0.040,1.980
H12,4.165,-0.779,0.140,-0.744,0.363,-0.783
H13,0.038,-2.267,-0.500,1.351,-7.178,0.943
H14,-2.017,-1.732,-0.908,-1.250,-0.172,-0.382
H15,-1.253,1.162,-1.155,0.286,0.510,1.029
H16,-2.582,0.506,-1.814,-0.466,-0.211,0.445
H17,-2.269,1.162,2.735,2.631,-0.588,-2.657
H18,-1.120,0.014,1.874,2.106,-4.298,0.336
H19,-1.059,1.646,1.376,3.219,4.214,-1.528

NC/C(=C/c1ccc(Cl)cc1)C1CC1

Energy above the relaxed shape: 10.084 eV

atom,x (Å),y (Å),z (Å),Fx (eV/Å),Fy (eV/Å),Fz (eV/Å)
N1,1.842,3.141,0.859,-4.095,3.572,4.773
C2,1.972,2.043,-0.009,0.832,5.647,-4.251
C3,0.981,1.103,-0.110,1.577,-2.572,12.777
C4,0.276,0.537,-0.902,-2.094,4.019,-11.105
C5,-0.798,-0.260,-1.071,-6.500,-1.972,4.883
C6,-1.201,-0.911,-2.142,3.211,-2.219,-6.407
C7,-2.140,-1.971,-2.321,0.272,4.379,4.567
C8,-3.061,-2.032,-1.251,2.888,0.575,-1.409
Cl9,-4.298,-3.039,-1.570,-2.936,-2.000,0.238
C10,-2.893,-1.303,-0.072,-0.309,-0.365,-0.547
C11,-1.849,-0.393,-0.036,2.192,0.540,3.979
C12,0.696,0.375,1.382,7.808,-6.944,-12.246
C13,0.961,-1.201,1.613,-8.395,-2.982,-2.977
C14,2.086,-0.526,1.722,6.694,5.004,5.688
H15,1.875,2.798,1.849,0.211,0.361,-1.012
H16,0.816,3.731,0.940,3.394,-2.460,-1.028
H17,2.982,1.866,0.174,1.575,-1.938,-0.122
H18,1.956,2.644,-0.992,0.399,-1.309,0.400
H19,0.345,1.484,-1.809,-0.048,-3.058,0.581
H20,-0.433,-0.704,-3.023,-1.803,-0.661,1.232
H21,-2.483,-2.174,-3.245,-0.511,-1.394,-2.968
H22,-3.616,-1.566,0.716,0.637,0.835,-0.122
H23,-1.618,0.062,1.076,-0.709,-0.800,-3.112
H24,0.480,0.672,2.174,-3.827,6.021,11.881
H25,0.183,-1.557,2.456,2.508,0.315,-1.959
H26,0.894,-1.665,0.586,-0.639,-0.366,1.486
H27,2.972,-0.462,1.023,-1.489,-0.435,0.757
H28,2.487,-0.459,3.002,-0.845,0.205,-3.978

C=CCC(=O)O/N=C/COC

Energy above the relaxed shape: 3.565 eV

atom,x (Å),y (Å),z (Å),Fx (eV/Å),Fy (eV/Å),Fz (eV/Å)
C1,-0.046,4.313,-2.024,-5.934,3.262,5.272
C2,-0.312,3.729,-0.778,5.616,-0.494,-5.127
C3,0.672,2.673,-0.312,0.543,-1.466,-2.258
C4,-0.072,1.550,0.282,2.725,-1.237,-0.431
O5,-1.136,1.664,0.713,-3.681,-0.112,1.664
O6,0.633,0.334,0.235,0.442,2.557,-0.874
N7,0.063,-0.673,0.974,-2.052,2.341,0.150
C8,0.846,-1.609,0.956,-4.554,-5.582,4.689
C9,0.252,-2.959,1.684,-1.312,2.424,-5.566
O10,0.266,-3.957,0.603,-1.269,-0.004,1.848
C11,-0.949,-3.965,-0.089,2.666,5.959,-3.003
H12,-0.757,5.283,-2.214,1.958,-2.453,0.076
H13,0.387,3.897,-2.817,2.218,-1.596,-2.709
H14,-0.862,4.164,-0.085,-2.662,1.988,2.817
H15,1.173,2.206,-1.197,-0.400,0.510,0.238
H16,1.564,2.915,0.262,-0.409,0.672,0.541
H17,1.696,-1.715,0.495,4.644,-0.194,-2.570
H18,0.904,-3.328,2.322,2.934,-1.433,3.340
H19,-0.757,-2.822,2.090,0.430,0.207,-0.143
H20,-0.953,-4.637,-0.833,-0.018,-3.338,-1.814
H21,-0.800,-2.968,-0.969,-0.906,-1.997,2.388
H22,-1.885,-3.775,0.335,-0.981,-0.014,1.473

Nc1ccc(C(=O)/C=C\CO)cc1

Energy above the relaxed shape: 11.384 eV

atom,x (Å),y (Å),z (Å),Fx (eV/Å),Fy (eV/Å),Fz (eV/Å)
N1,-0.619,-4.626,-0.340,22.184,5.862,3.621
C2,-0.342,-3.094,-0.213,1.862,-2.006,0.093
C3,-1.371,-2.199,0.154,-3.596,-12.827,-1.598
C4,-1.087,-1.005,0.146,-0.923,12.449,2.646
C5,0.243,-0.521,0.146,-6.582,7.349,1.838
C6,0.616,0.936,0.341,-11.144,-2.893,2.243
O7,1.503,1.415,-0.150,8.504,3.693,-3.202
C8,-0.590,1.850,0.786,-0.013,0.516,1.842
C9,-0.611,3.184,0.438,-7.519,-4.055,9.447
C10,0.267,3.806,-0.290,3.817,10.178,-7.020
O11,1.562,4.303,0.155,-0.259,-3.407,0.536
C12,1.168,-1.240,-0.292,9.248,6.450,0.310
C13,0.996,-2.422,-0.311,-2.271,-21.335,-2.835
H14,-1.391,-4.772,-0.539,-16.362,-3.672,-5.017
H15,0.358,-5.204,-0.862,-4.715,2.449,1.933
H16,-2.418,-2.731,0.241,1.872,1.707,-0.034
H17,-2.030,-0.282,0.387,2.697,-1.278,-0.598
H18,-1.346,1.502,1.594,1.413,0.428,-1.709
H19,-1.468,3.844,1.236,2.467,-1.859,-2.821
H20,0.291,3.375,-1.261,0.873,-0.857,-0.918
H21,-0.188,4.971,-0.698,0.763,-3.124,1.258
H22,2.003,3.411,0.299,-0.123,1.708,-0.085
H23,2.202,-0.975,-0.133,0.267,0.972,-0.788
H24,1.922,-3.450,-0.599,-2.460,3.551,0.858

O/C(=C\c1ccccc1)Cc1ccncc1

Energy above the relaxed shape: 6.114 eV

atom,x (Å),y (Å),z (Å),Fx (eV/Å),Fy (eV/Å),Fz (eV/Å)
O1,-0.553,0.238,-2.472,-0.857,-5.269,-5.651
C2,-0.259,0.494,-1.277,0.801,8.429,-1.167
C3,-0.015,-0.280,-0.356,0.331,-8.580,5.188
C4,-0.167,-1.894,-0.306,3.929,7.898,0.864
C5,-1.107,-2.424,-1.075,-2.186,5.208,-0.619
C6,-1.070,-3.674,-1.050,-2.150,-14.492,-1.898
C7,-0.187,-4.641,-0.352,0.926,7.175,0.429
C8,0.819,-3.883,0.390,0.227,-3.630,-0.680
C9,0.881,-2.503,0.376,-7.341,-4.865,-4.303
C10,-0.115,2.063,-1.217,-8.157,-2.552,5.866
C11,0.128,2.672,0.203,-1.512,-2.413,-2.258
C12,-0.892,2.902,1.068,-2.393,-0.138,-0.516
C13,-0.551,3.390,2.329,-6.865,-1.287,1.110
N14,0.631,3.538,2.644,4.682,2.276,2.697
C15,1.639,3.412,1.759,0.785,-0.186,3.238
C16,1.435,2.797,0.622,1.042,0.188,-5.380
H17,-0.413,-0.801,-2.574,-0.639,3.079,-0.169
H18,0.211,-0.022,0.598,0.835,1.604,2.354
H19,-1.928,-1.853,-1.543,0.789,-0.288,0.203
H20,-1.833,-4.348,-1.695,1.322,1.904,1.262
H21,-0.220,-5.668,-0.493,-0.151,-1.460,-0.077
H22,1.667,-4.440,0.865,-0.946,0.461,-0.220
H23,1.576,-2.117,0.862,5.757,4.159,3.929
H24,0.578,2.445,-1.713,6.029,2.521,-5.155
H25,-1.147,2.424,-1.644,1.931,-0.388,0.798
H26,-1.958,2.669,0.779,1.303,0.497,0.343
H27,-1.489,3.497,3.190,2.847,-0.111,-2.356
H28,2.630,3.594,2.119,0.302,0.383,0.268
H29,2.185,2.705,-0.244,-0.638,-0.124,1.901

N#CCCO/C=C/[N+](=O)[O-]

Energy above the relaxed shape: 0.248 eV

atom,x (Å),y (Å),z (Å),Fx (eV/Å),Fy (eV/Å),Fz (eV/Å)
N1,-3.922,1.758,-0.240,-3.528,-0.256,0.537
C2,-2.804,1.809,-0.380,3.130,0.420,-0.626
C3,-1.379,1.897,-0.609,1.471,-0.378,0.532
C4,-0.696,0.585,-0.125,0.691,0.981,-1.946
O5,0.732,0.744,-0.430,-1.322,-0.419,0.886
C6,1.488,-0.293,-0.032,0.820,1.601,-1.104
C7,1.101,-1.439,0.486,-1.878,-0.699,0.618
N8,2.071,-2.435,0.788,1.273,0.482,-1.159
O9,1.638,-3.480,1.205,-0.168,-0.932,0.640
O10,3.258,-2.207,0.506,-0.625,-0.193,0.505
H11,-1.152,2.056,-1.679,-0.194,-0.058,0.585
H12,-0.936,2.721,-0.013,-0.414,-0.314,-0.487
H13,-1.047,-0.242,-0.733,-0.199,-0.234,0.125
H14,-0.853,0.401,0.915,0.005,-0.059,0.704
H15,2.526,-0.087,-0.264,-0.007,-0.254,0.242
H16,0.065,-1.770,0.676,0.944,0.313,-0.049